**Reaction enthalpies from bond strengths, computed (gas phase, 298.15 K, bond dissociation enthalpies in kJ/mol, ±2 kJ/mol)**

CC(=O)NC1CC(=O)N(C(C)C)C1 + [H][H] → CCN1CC(NC(C)=O)CC1=O + C: ΔH -42 kJ/mol
  broken: C-C in CC(=O)NC1CC(=O)N(C(C)C)C1 348, H-H in [H][H] 435
  formed: C-H in CCN1CC(NC(C)=O)CC1=O 387, C-H in C 438

CC(C)(C)c1ccc(CO)s1 + CCl → CCO + CC(C)(C)c1ccc(Cl)s1: ΔH 12 kJ/mol
  broken: C-C in CC(C)(C)c1ccc(CO)s1 436, C-Cl in CCl 350
  formed: C-C in CCO 364, C-Cl in CC(C)(C)c1ccc(Cl)s1 410

O=C(O)COc1cccc(CO)c1 + [H][H] → O + Cc1cccc(OCC(=O)O)c1: ΔH -93 kJ/mol
  broken: O-C in O=C(O)COc1cccc(CO)c1 343, H-H in [H][H] 435
  formed: O-H in O 496, C-H in Cc1cccc(OCC(=O)O)c1 375